One bond to hydrogen stretched or pressed: calculated positions (Å) and forces (eV/Å, ±0.009); atoms in the order of the SMILES, hydrogens last

molecule	bond	relaxed length (Å)	length (Å)	force on H, away from its neighbour (eV/Å)	energy above the relaxed shape (eV)
C/N=C/CCOC	C5–H15	1.097	1.425	-4.126	0.930

## C/N=C/CCOC

C1: at (-0.661, -1.718, 2.995); force (0.008, 0.026, -0.009)
N2: at (-0.295, -1.683, 1.592); force (-0.024, -0.012, -0.009)
C3: at (-0.810, -0.768, 0.882); force (0.025, -0.012, 0.022)
C4: at (-0.493, -0.624, -0.572); force (0.363, -0.035, 0.126)
C5: at (0.304, 0.641, -0.832); force (2.882, -0.302, 0.961)
O6: at (0.466, 0.783, -2.223); force (0.167, -0.070, 0.674)
C7: at (1.224, 1.926, -2.540); force (0.043, 0.108, -0.067)
H8: at (-1.352, -0.918, 3.280); force (0.004, -0.005, -0.007)
H9: at (0.244, -1.639, 3.596); force (-0.008, -0.004, -0.001)
H10: at (-1.117, -2.681, 3.217); force (0.002, -0.005, 0.000)
H11: at (-1.497, -0.031, 1.318); force (-0.006, 0.015, 0.006)
H12: at (0.072, -1.493, -0.903); force (-0.030, 0.014, 0.003)
H13: at (-1.418, -0.566, -1.147); force (-0.015, 0.058, -0.034)
H14: at (-0.218, 1.517, -0.424); force (0.356, 0.002, 0.120)
H15: at (1.574, 0.558, -0.190); force (-3.700, 0.283, -1.806)
H16: at (1.309, 1.972, -3.621); force (-0.027, -0.007, 0.000)
H17: at (2.226, 1.870, -2.102); force (-0.043, -0.048, 0.021)
H18: at (0.737, 2.836, -2.177); force (0.005, -0.011, 0.000)